Computed conformers of CCOc1[nH]nnc1NCc1cc([Si](C)(C)C)n[nH]1 (gas phase, atoms numbered as in the SMILES, hydrogens last, machine-learned potential, ±0.004 eV):

conformer: shape | ΔE (eV)
1: C1-C2-O3-C4 64°; C2-O3-C4-N5 -139°; N7-C8-N9-C10 13°; C8-N9-C10-C11 -80°; N9-C10-C11-C12 -110°; hydrogen bond N19-H···N7 2.12 Å | 0.000
2: C1-C2-O3-C4 69°; C2-O3-C4-N5 -124°; N7-C8-N9-C10 1°; C8-N9-C10-C11 -76°; N9-C10-C11-C12 -106°; hydrogen bond N19-H···N7 2.16 Å | 0.001
3: C1-C2-O3-C4 -64°; C2-O3-C4-N5 146°; N7-C8-N9-C10 -19°; C8-N9-C10-C11 83°; N9-C10-C11-C12 111°; hydrogen bond N19-H···N7 2.11 Å | 0.002
4: C1-C2-O3-C4 -179°; C2-O3-C4-N5 -133°; N7-C8-N9-C10 21°; C8-N9-C10-C11 -82°; N9-C10-C11-C12 -113°; hydrogen bond N19-H···N7 2.10 Å | 0.010
5: C1-C2-O3-C4 -175°; C2-O3-C4-N5 -119°; N7-C8-N9-C10 2°; C8-N9-C10-C11 -76°; N9-C10-C11-C12 -107°; hydrogen bond N19-H···N7 2.15 Å | 0.010